Computed bond strengths (isolated molecules, 298.15 K, machine-learned potential, ±2 kJ/mol):

COC(=O)c1cccc(NCC2CC2)c1

{"bond": "C-N", "radicals_formed": "COC(=O)c1cccc([NH])c1 + [CH2]C1CC1", "bond_dissociation_enthalpy_kj_per_mol": 302}
{"bond": "C-O", "radicals_formed": "methyl radical ([CH3]) + [O]C(=O)c1cccc(NCC2CC2)c1", "bond_dissociation_enthalpy_kj_per_mol": 364}
{"bond": "N-H", "radicals_formed": "COC(=O)c1cccc([N]CC2CC2)c1 + hydrogen atom ([H])", "bond_dissociation_enthalpy_kj_per_mol": 375}
{"bond": "C-H", "radicals_formed": "COC(=O)c1cccc(N[CH]C2CC2)c1 + hydrogen atom ([H])", "bond_dissociation_enthalpy_kj_per_mol": 378}
{"bond": "C-C", "radicals_formed": "[CH2]Nc1cccc(C(=O)OC)c1 + [CH]1CC1", "bond_dissociation_enthalpy_kj_per_mol": 379}
{"bond": "C-H", "radicals_formed": "[CH2]OC(=O)c1cccc(NCC2CC2)c1 + hydrogen atom ([H])", "bond_dissociation_enthalpy_kj_per_mol": 415}
{"bond": "C-O", "radicals_formed": "methoxy radical (C[O]) + O=[C]c1cccc(NCC2CC2)c1", "bond_dissociation_enthalpy_kj_per_mol": 419}
{"bond": "C-N", "radicals_formed": "COC(=O)c1c[c]ccc1 + [NH]CC1CC1", "bond_dissociation_enthalpy_kj_per_mol": 425}
{"bond": "C-H", "radicals_formed": "COC(=O)c1cccc(NC[C]2CC2)c1 + hydrogen atom ([H])", "bond_dissociation_enthalpy_kj_per_mol": 449}
{"bond": "C-C", "radicals_formed": "CO[C]=O + [c]1cccc(NCC2CC2)c1", "bond_dissociation_enthalpy_kj_per_mol": 452}
{"bond": "C-H", "radicals_formed": "COC(=O)c1cccc(NCC2[CH]C2)c1 + hydrogen atom ([H])", "bond_dissociation_enthalpy_kj_per_mol": 457}
{"bond": "C-H", "radicals_formed": "COC(=O)c1c[c]cc(NCC2CC2)c1 + hydrogen atom ([H])", "bond_dissociation_enthalpy_kj_per_mol": 471}
{"bond": "C-H", "radicals_formed": "COC(=O)c1cc[c]c(NCC2CC2)c1 + hydrogen atom ([H])", "bond_dissociation_enthalpy_kj_per_mol": 472}
{"bond": "C-H", "radicals_formed": "COC(=O)c1[c]c(NCC2CC2)ccc1 + hydrogen atom ([H])", "bond_dissociation_enthalpy_kj_per_mol": 476}
{"bond": "C-H", "radicals_formed": "COC(=O)c1[c]ccc(NCC2CC2)c1 + hydrogen atom ([H])", "bond_dissociation_enthalpy_kj_per_mol": 480}

CC1CCC(C(C)CC(=O)O)C1

{"bond": "C-C", "radicals_formed": "CC1C[CH]CC1 + C[CH]CC(=O)O", "bond_dissociation_enthalpy_kj_per_mol": 355}
{"bond": "C-C", "radicals_formed": "C[CH]C1CCC(C)C1 + [CH2]C(=O)O", "bond_dissociation_enthalpy_kj_per_mol": 355}
{"bond": "C-C", "radicals_formed": "methyl radical ([CH3]) + CC(CC(=O)O)C1C[CH]CC1", "bond_dissociation_enthalpy_kj_per_mol": 363}
{"bond": "C-C", "radicals_formed": "CC1CCC([CH]CC(=O)O)C1 + methyl radical ([CH3])", "bond_dissociation_enthalpy_kj_per_mol": 373}
{"bond": "C-C", "radicals_formed": "[CH2]C(C)C1CCC(C)C1 + O=[C]O", "bond_dissociation_enthalpy_kj_per_mol": 391}
{"bond": "C-H", "radicals_formed": "CC1CCC(C(C)[CH]C(=O)O)C1 + hydrogen atom ([H])", "bond_dissociation_enthalpy_kj_per_mol": 394}
{"bond": "C-H", "radicals_formed": "C[C]1CCC(C(C)CC(=O)O)C1 + hydrogen atom ([H])", "bond_dissociation_enthalpy_kj_per_mol": 396}
{"bond": "C-H", "radicals_formed": "CC1CC[C](C(C)CC(=O)O)C1 + hydrogen atom ([H])", "bond_dissociation_enthalpy_kj_per_mol": 399}
{"bond": "C-H", "radicals_formed": "CC1[CH]CC(C(C)CC(=O)O)C1 + hydrogen atom ([H])", "bond_dissociation_enthalpy_kj_per_mol": 404}
{"bond": "C-H", "radicals_formed": "CC1[CH]C(C(C)CC(=O)O)CC1 + hydrogen atom ([H])", "bond_dissociation_enthalpy_kj_per_mol": 407}
{"bond": "C-H", "radicals_formed": "CC1C[CH]C(C(C)CC(=O)O)C1 + hydrogen atom ([H])", "bond_dissociation_enthalpy_kj_per_mol": 407}
{"bond": "C-H", "radicals_formed": "C[C](CC(=O)O)C1CCC(C)C1 + hydrogen atom ([H])", "bond_dissociation_enthalpy_kj_per_mol": 411}
{"bond": "C-H", "radicals_formed": "[CH2]C1CCC(C(C)CC(=O)O)C1 + hydrogen atom ([H])", "bond_dissociation_enthalpy_kj_per_mol": 424}
{"bond": "C-H", "radicals_formed": "[CH2]C(CC(=O)O)C1CCC(C)C1 + hydrogen atom ([H])", "bond_dissociation_enthalpy_kj_per_mol": 428}
{"bond": "O-H", "radicals_formed": "CC1CCC(C(C)CC([O])=O)C1 + hydrogen atom ([H])", "bond_dissociation_enthalpy_kj_per_mol": 458}
{"bond": "C-O", "radicals_formed": "CC1CCC(C(C)C[C]=O)C1 + hydroxyl radical ([OH])", "bond_dissociation_enthalpy_kj_per_mol": 458}

CP(C)C12CCC1COC(N)C2

{"bond": "C-P", "radicals_formed": "C[P]C + NC1C[C]2CCC2CO1", "bond_dissociation_enthalpy_kj_per_mol": 301}
{"bond": "C-P", "radicals_formed": "methyl radical ([CH3]) + C[P]C12CCC1COC(N)C2", "bond_dissociation_enthalpy_kj_per_mol": 309}
{"bond": "C-N", "radicals_formed": "CP(C)C12C[CH]OCC1CC2 + amino radical ([NH2])", "bond_dissociation_enthalpy_kj_per_mol": 371}
{"bond": "C-H", "radicals_formed": "CP(C)C12CCC1CO[C](N)C2 + hydrogen atom ([H])", "bond_dissociation_enthalpy_kj_per_mol": 397}
{"bond": "C-H", "radicals_formed": "CP(C)C12CCC1[CH]OC(N)C2 + hydrogen atom ([H])", "bond_dissociation_enthalpy_kj_per_mol": 399}
{"bond": "C-H", "radicals_formed": "CP(C)C12[CH]C(N)OCC1CC2 + hydrogen atom ([H])", "bond_dissociation_enthalpy_kj_per_mol": 403}
{"bond": "C-H", "radicals_formed": "[CH2]P(C)C12CCC1COC(N)C2 + hydrogen atom ([H])", "bond_dissociation_enthalpy_kj_per_mol": 404}
{"bond": "C-H", "radicals_formed": "CP(C)C12CC[C]1COC(N)C2 + hydrogen atom ([H])", "bond_dissociation_enthalpy_kj_per_mol": 414}
{"bond": "C-H", "radicals_formed": "CP(C)C12[CH]CC1COC(N)C2 + hydrogen atom ([H])", "bond_dissociation_enthalpy_kj_per_mol": 416}
{"bond": "C-H", "radicals_formed": "CP(C)C12C[CH]C1COC(N)C2 + hydrogen atom ([H])", "bond_dissociation_enthalpy_kj_per_mol": 424}
{"bond": "N-H", "radicals_formed": "CP(C)C12CCC1COC([NH])C2 + hydrogen atom ([H])", "bond_dissociation_enthalpy_kj_per_mol": 429}